## Computed enthalpies of isomers of C5H7F (gas phase, 298.15 K, ±0.007 eV)

{"isomer": "F/C=C\\C1CC1", "relative_enthalpy_ev": 0.000}
{"isomer": "F/C=C/C1CC1", "relative_enthalpy_ev": 0.061}